Conformers (computed, gas phase, atoms numbered as in the SMILES, hydrogens last, machine-learned potential, ±0.4 kJ/mol)

**O=C(O)c1ncc(Br)cn1**

conformer: shape | ΔE (kJ/mol)
1: O1-C2-O3-H11 -180°; O1-C2-C4-N5 180°; hydrogen bond O3-H···N5 1.99 Å | 0.00
2: O1-C2-O3-H11 0°; O1-C2-C4-N5 -179° | 8.19

**O=C(O)c1ncc(C2CC2)cn1**

1: O1-C2-O3-H13 180°; O1-C2-C4-N5 0°; C6-C7-C8-C9 146°; hydrogen bond O3-H···N12 1.98 Å | 0.00
2: O1-C2-O3-H13 -180°; O1-C2-C4-N5 0°; C6-C7-C8-C9 126°; hydrogen bond O3-H···N12 1.97 Å | 3.82
3: O1-C2-O3-H13 0°; O1-C2-C4-N5 0°; C6-C7-C8-C9 -35° | 10.90
4: O1-C2-O3-H13 0°; O1-C2-C4-N5 2°; C6-C7-C8-C9 -145° | 11.01
5: O1-C2-O3-H13 0°; O1-C2-C4-N5 -1°; C6-C7-C8-C9 55° | 15.15

**O=C(O)c1ncc(F)cn1**

1: O1-C2-O3-H11 -180°; O1-C2-C4-N5 0°; hydrogen bond O3-H···N10 2.00 Å | 0.00
2: O1-C2-O3-H11 0°; O1-C2-C4-N5 0° | 7.86